## Conformers (computed, gas phase, atoms numbered as in the SMILES, hydrogens last, ±0.1 kcal/mol)

### CS[C@]1(C)CO[C@H]2CCN(C)[C@H]3CSCC[C@@]231

| conformer | shape | relative energy (kcal/mol) |
| --- | --- | --- |
| 1 | C1-S2-C3-C4 56°; O6 on C7 equatorial; C11 on N10 equatorial; C13 on C12 equatorial; C16 on C17 axial; C3 on C17 equatorial; N10 on C12 axial; C3 on C17 axial; C7 on C17 equatorial | 0.00 |
| 2 | C1-S2-C3-C4 -50°; O6 on C7 equatorial; C11 on N10 equatorial; C13 on C12 equatorial; C16 on C17 axial; C3 on C17 equatorial; N10 on C12 axial; C3 on C17 axial; C7 on C17 equatorial | 0.65 |
| 3 | C1-S2-C3-C4 162°; O6 on C7 equatorial; C11 on N10 equatorial; C13 on C12 equatorial; C16 on C17 axial; C3 on C17 equatorial; N10 on C12 axial; C3 on C17 axial; C7 on C17 equatorial | 1.90 |

### CS[C@]1(C)CO[C@H]2CCN(C)[C@@H]3CSCC[C@]321

| conformer | shape | relative energy (kcal/mol) |
| --- | --- | --- |
| 1 | C1-S2-C3-C4 50° | 0.00 |
| 2 | C1-S2-C3-C4 165° | 1.46 |
| 3 | C1-S2-C3-C4 163° | 1.77 |
| 4 | C1-S2-C3-C4 -62° | 2.33 |

### CP(C)C[C@H](C=O)c1ccc(F)cc1

| conformer | shape | relative energy (kcal/mol) |
| --- | --- | --- |
| 1 | C1-P2-C4-C5 -89°; P2-C4-C5-C6 -174°; C4-C5-C6-O7 -3°; C4-C5-C8-C9 -108° | 0.00 |
| 2 | C1-P2-C4-C5 77°; P2-C4-C5-C6 -172°; C4-C5-C6-O7 -7°; C4-C5-C8-C9 -113° | 1.20 |
| 3 | C1-P2-C4-C5 81°; P2-C4-C5-C6 -86°; C4-C5-C6-O7 -15°; C4-C5-C8-C9 66° | 1.59 |
| 4 | C1-P2-C4-C5 173°; P2-C4-C5-C6 -172°; C4-C5-C6-O7 106°; C4-C5-C8-C9 61° | 1.61 |
| 5 | C1-P2-C4-C5 40°; P2-C4-C5-C6 -86°; C4-C5-C6-O7 -14°; C4-C5-C8-C9 65° | 1.93 |